Computed bond strengths (isolated molecules, 298.15 K, from a machine-learned potential, ±1.9 kJ/mol):

CC(=O)NCC(N)=S

bond,radicals formed,bond dissociation enthalpy (kJ/mol)
C-C,[CH2]NC(C)=O + N[C]=S,342.2
C-H,CC(=O)N[CH]C(N)=S + [H] (hydrogen atom),367.6
C-N,CC([NH])=O + [CH2]C(N)=S,373.4
C-C,[CH3] (methyl radical) + NC(=S)CN[C]=O,380.4
C-N,C[C]=O (acetyl radical) + [NH]CC(N)=S,403.0
N-H,CC(=O)NCC([NH])=S + [H] (hydrogen atom),411.8
C-H,[CH2]C(=O)NCC(N)=S + [H] (hydrogen atom),412.2
C-N,CC(=O)NC[C]=S + [NH2] (amino radical),427.8
N-H,CC(=O)[N]CC(N)=S + [H] (hydrogen atom),455.6

CC(=O)OCC(N)=S

bond,radicals formed,bond dissociation enthalpy (kJ/mol)
C-O,CC([O])=O + [CH2]C(N)=S,329.7
C-C,[CH2]OC(C)=O + N[C]=S,351.9
C-H,CC(=O)O[CH]C(N)=S + [H] (hydrogen atom),361.1
C-C,[CH3] (methyl radical) + NC(=S)CO[C]=O,397.2
C-O,C[C]=O (acetyl radical) + NC(=S)C[O],405.4
N-H,CC(=O)OCC([NH])=S + [H] (hydrogen atom),407.8
C-H,[CH2]C(=O)OCC(N)=S + [H] (hydrogen atom),412.4
C-N,CC(=O)OC[C]=S + [NH2] (amino radical),413.2

CCCC(N)=S

bond,radicals formed,bond dissociation enthalpy (kJ/mol)
C-C,[CH2]C (ethyl radical) + [CH2]C(N)=S,331.2
C-C,[CH2]CC + N[C]=S,354.3
C-H,CC[CH]C(N)=S + [H] (hydrogen atom),369.8
C-C,[CH3] (methyl radical) + [CH2]CC(N)=S,374.7
N-H,CCCC([NH])=S + [H] (hydrogen atom),396.9
C-N,CCC[C]=S + [NH2] (amino radical),409.9
C-H,C[CH]CC(N)=S + [H] (hydrogen atom),412.6
C-H,[CH2]CCC(N)=S + [H] (hydrogen atom),423.2